Reaction enthalpies from bond strengths, calculated (isolated molecules, 298.15 K, bond dissociation enthalpies in kJ/mol, ±1.8 kJ/mol)

CSCC(C)(C)Cl + [H][H] → C + CSCC(C)Cl: ΔH -41 kJ/mol
  broken: C-C in CSCC(C)(C)Cl 360, H-H in [H][H] 435
  formed: C-H in C 438, C-H in CSCC(C)Cl 398